**Geometry, computed (isolated molecules, Å, at the energy minimum)**

30
C11H13F3N2O
C 2.32 -0.03 -2.44
H -0.61 2.86 0.20
C 0.31 0.87 -1.44
C -2.48 -1.55 1.75
H 0.59 0.57 -3.55
C -3.54 -1.23 2.78
C 2.15 0.26 -0.04
H -1.76 -2.22 2.21
N -1.80 -0.37 1.32
H -1.34 2.51 1.61
H 3.87 -0.53 -1.04
C 3.10 -0.49 -3.64
F -3.03 -0.65 3.87
F -4.46 -0.38 2.28
H 0.79 1.51 1.82
H 4.16 -0.28 -3.53
C 0.08 1.15 1.07
H -2.25 0.33 0.76
H -0.70 1.25 -1.56
H 2.75 0.01 -4.54
O 0.16 -0.88 2.35
H -2.97 -2.06 0.92
H 2.99 -1.56 -3.79
N -0.98 2.10 0.76
C 1.04 0.48 -2.56
C 0.86 0.77 -0.17
C -0.51 -0.13 1.67
F -4.18 -2.34 3.16
H 2.58 0.16 0.95
C 2.87 -0.14 -1.16
SMILES: Cc1ccc([C@@H](N)C(=O)NCC(F)(F)F)cc1

35
C12H19N2OP
N -1.07 -1.41 1.14
C -2.14 1.18 -1.28
H 3.28 -0.24 0.35
H -1.10 -1.45 2.15
C -2.37 0.41 -5.00
H -3.27 0.99 -5.17
C -2.07 0.28 -3.53
H -0.60 -1.83 -1.31
H -2.50 -0.57 -5.46
H 3.36 -1.64 4.19
C 2.64 0.33 1.03
N 1.28 -0.15 0.92
P 3.41 0.28 2.72
C -2.43 1.28 -2.63
H 2.02 -1.74 3.03
C 3.08 -1.48 3.15
H 2.33 1.03 4.75
H 2.64 1.37 0.70
C -1.13 -0.02 0.68
H 1.07 -1.14 0.88
C -1.48 0.05 -0.79
H -1.88 -1.91 0.79
C -1.12 -0.96 -1.67
H -1.55 0.91 -5.51
H -2.42 1.97 -0.60
C 0.22 0.68 0.88
H 1.97 2.11 3.39
H -1.85 0.59 1.24
C -1.42 -0.84 -3.03
H -2.95 2.16 -3.00
H 3.68 -2.14 2.53
H -1.13 -1.64 -3.70
O 0.30 1.89 0.95
H 1.11 0.57 3.54
C 2.07 1.07 3.69
SMILES: Cc1ccc([C@@H](N)C(=O)NCP(C)C)cc1

30
C11H16N2O
H -0.97 -3.51 3.24
C 1.17 0.22 -0.79
H -0.99 2.99 -4.08
H -0.28 -1.17 -1.53
C -0.44 -1.65 1.42
H 1.90 3.20 -2.25
C 0.04 2.66 -4.17
H -2.10 0.42 2.49
C 0.19 -0.21 -1.69
O -0.47 -2.59 0.65
H 0.68 3.54 -4.26
C 1.77 1.46 -1.00
C 0.44 1.82 -2.99
H -2.42 -1.86 2.10
H 0.12 2.10 -5.10
C 1.41 2.24 -2.10
C -0.16 0.58 -2.77
C 1.53 -0.63 0.40
H -0.92 0.22 -3.47
H -0.14 -2.20 4.11
H -1.85 -2.53 4.42
H 1.71 -1.65 0.09
H -1.95 -0.18 4.00
H 0.35 0.08 2.05
H 2.44 -0.25 0.87
C -1.08 -2.51 3.65
C -1.47 -1.54 2.54
H 2.53 1.80 -0.32
N -1.53 -0.18 3.08
N 0.49 -0.68 1.40
SMILES: Cc1ccc(CNC(=O)[C@@H](C)N)cc1